Calculated isomers (gas phase, 298.15 K)

**C8H5N9O3 (±0.013 eV)**

{"isomer": "C(=N\\c1cncnn1)/c1nc(OCc2nnno2)no1", "delta_h_relative_to_the_lowest_isomer_listed_ev": 0.000}
{"isomer": "C(=N/c1cncnn1)/c1nc(OCc2nnno2)no1", "delta_h_relative_to_the_lowest_isomer_listed_ev": 0.112}

**C9H11NO (±0.009 eV)**

{"isomer": "N/C=C\\c1cccc(CO)c1", "delta_h_relative_to_the_lowest_isomer_listed_ev": 0.000}
{"isomer": "N/C=C/c1cccc(CO)c1", "delta_h_relative_to_the_lowest_isomer_listed_ev": 0.013}

**C13H15FN2Si (±0.03 eV)**

{"isomer": "C[Si](C)(C)c1ccnc(-c2ccc(F)cc2)n1", "delta_h_relative_to_the_lowest_isomer_listed_ev": 0.000}
{"isomer": "C[Si](C)(C)c1nccc(-c2ccc(F)cc2)n1", "delta_h_relative_to_the_lowest_isomer_listed_ev": 0.099}

**C7H14O2Si (±0.009 eV)**

{"isomer": "C[Si](C)(C)[C@@H]1O[C@H]1[C@@H]1CO1", "delta_h_relative_to_the_lowest_isomer_listed_ev": 0.000}
{"isomer": "C[Si](C)(C)[C@@H]1O[C@H]1[C@H]1CO1", "delta_h_relative_to_the_lowest_isomer_listed_ev": 0.004}
{"isomer": "C[Si](C)(C)[C@@H]1O[C@@H]1[C@@H]1CO1", "delta_h_relative_to_the_lowest_isomer_listed_ev": 0.054}
{"isomer": "C[Si](C)(C)[C@@H]1O[C@@H]1[C@H]1CO1", "delta_h_relative_to_the_lowest_isomer_listed_ev": 0.087}

**C7H8O2 (±0.008 eV)**

{"isomer": "C1=C([C@@H]2CO2)[C@@H]1[C@@H]1CO1", "delta_h_relative_to_the_lowest_isomer_listed_ev": 0.000}
{"isomer": "C1=C([C@@H]2CO2)[C@@H]1[C@H]1CO1", "delta_h_relative_to_the_lowest_isomer_listed_ev": 0.012}
{"isomer": "C1=C([C@@H]2CO2)[C@H]1[C@@H]1CO1", "delta_h_relative_to_the_lowest_isomer_listed_ev": 0.019}
{"isomer": "C1=C([C@@H]2CO2)[C@H]1[C@H]1CO1", "delta_h_relative_to_the_lowest_isomer_listed_ev": 0.052}

**C10H12N2O (±0.01 eV)**

{"isomer": "O/N=C/c1cccc2c1CCCN2", "delta_h_relative_to_the_lowest_isomer_listed_ev": 0.000}
{"isomer": "O/N=C\\c1cccc2c1CCCN2", "delta_h_relative_to_the_lowest_isomer_listed_ev": 0.105}

**C12H12FNO (±0.03 eV)**

{"isomer": "OCCc1ccc(-c2ccc(F)cc2)[nH]1", "delta_h_relative_to_the_lowest_isomer_listed_ev": 0.000}
{"isomer": "N#Cc1ccc(C[C@@H](CF)CC=O)cc1", "delta_h_relative_to_the_lowest_isomer_listed_ev": 0.324}
{"isomer": "NC(=O)[C@@H]1C[C@H]1/C=C/c1ccc(F)cc1", "delta_h_relative_to_the_lowest_isomer_listed_ev": 0.487}
{"isomer": "COCc1ccc(-c2ccc(F)cc2)[nH]1", "delta_h_relative_to_the_lowest_isomer_listed_ev": 0.507}
{"isomer": "NC(=O)/C(=C/c1ccc(F)cc1)C1CC1", "delta_h_relative_to_the_lowest_isomer_listed_ev": 0.624}
{"isomer": "C=C(C)CC(=O)/N=C/c1ccc(F)cc1", "delta_h_relative_to_the_lowest_isomer_listed_ev": 0.652}
{"isomer": "C=C(C)[C@@](O)(C#N)Cc1ccc(F)cc1", "delta_h_relative_to_the_lowest_isomer_listed_ev": 0.770}
{"isomer": "C=C(C)C[C@@](O)(C#N)c1ccc(F)cc1", "delta_h_relative_to_the_lowest_isomer_listed_ev": 0.777}
{"isomer": "C=C/C=C(/CF)C(=O)c1ccc(N)cc1", "delta_h_relative_to_the_lowest_isomer_listed_ev": 0.879}
{"isomer": "CC(=O)C/N=C/C=C/c1ccc(F)cc1", "delta_h_relative_to_the_lowest_isomer_listed_ev": 0.881}
{"isomer": "C=C/C=C(/C(=O)CF)c1ccc(N)cc1", "delta_h_relative_to_the_lowest_isomer_listed_ev": 1.010}
{"isomer": "CC#CCN(C=O)Cc1ccc(F)cc1", "delta_h_relative_to_the_lowest_isomer_listed_ev": 1.511}

**C13H16O (±0.01 eV)**

{"isomer": "C[C@@H]1CCC(=O)[C@H](c2ccccc2)C1", "delta_h_relative_to_the_lowest_isomer_listed_ev": 0.000}
{"isomer": "C[C@@H]1CCC(=O)[C@@H](c2ccccc2)C1", "delta_h_relative_to_the_lowest_isomer_listed_ev": 0.017}